# Conformers (computed, isolated molecules, atoms numbered as in the SMILES, hydrogens last, ±0.4 kJ/mol)

## c1cc2c(nn1)CCOCC2

conformer,shape,ΔE (kJ/mol)
1,differs in other angles,0.0
2,differs in other angles,15.3

## c1cc2c(nn1)N(C[C@H]1SCC[C@H]3OCC[C@H]31)COC2

conformer,shape,ΔE (kJ/mol)
1,C4-N7-C8-C9 77°; N7-C8-C9-S10 67°; C8 on C9 equatorial; O14 on C13 equatorial; C16 on C17 axial,0.0
2,C4-N7-C8-C9 81°; N7-C8-C9-S10 67°; C8 on C9 equatorial; O14 on C13 equatorial; C16 on C17 axial,5.0
3,C4-N7-C8-C9 110°; N7-C8-C9-S10 165°; C8 on C9 equatorial; O14 on C13 equatorial; C16 on C17 axial,5.1
4,C4-N7-C8-C9 -109°; N7-C8-C9-S10 -66°; C8 on C9 equatorial; O14 on C13 equatorial; C16 on C17 axial,5.3
5,C4-N7-C8-C9 -74°; N7-C8-C9-S10 179°; C8 on C9 equatorial; O14 on C13 equatorial; C16 on C17 axial,5.5

## c1cc2c(nn1)N(C[C@H]1SCC[C@@H]3OCC[C@H]13)COC2

conformer,shape,ΔE (kJ/mol)
1,C4-N7-C8-C9 -103°; N7-C8-C9-S10 -65°; C8 on C9 equatorial; O14 on C13 axial; C16 on C17 equatorial,0.0
2,C4-N7-C8-C9 75°; N7-C8-C9-S10 63°,7.6
3,C4-N7-C8-C9 -100°; N7-C8-C9-S10 55°; C8 on C9 equatorial; O14 on C13 axial; C16 on C17 equatorial,9.7

## c1cc2c(nn1)SCCCC2

conformer,shape,ΔE (kJ/mol)
1,differs in other angles,0.0
2,differs in other angles,6.0
3,differs in other angles,7.5

## c1cc2c(o1)[C@H](CCc1nnsn1)CSCC2

conformer,shape,ΔE (kJ/mol)
1,C4-C6-C7-C8 49°; C6-C7-C8-C9 -78°; C7-C8-C9-N10 -48°,0.0
2,C4-C6-C7-C8 51°; C6-C7-C8-C9 60°; C7-C8-C9-N10 31°,4.7
3,C4-C6-C7-C8 179°; C6-C7-C8-C9 -58°; C7-C8-C9-N10 -76°,5.5
4,C4-C6-C7-C8 177°; C6-C7-C8-C9 -172°; C7-C8-C9-N10 82°,9.7
5,C4-C6-C7-C8 177°; C6-C7-C8-C9 -59°; C7-C8-C9-N10 -75°,11.2

## c1cc2c(o1)CCCCC2

conformer,shape,ΔE (kJ/mol)
1,differs in other angles,0.0
2,differs in other angles,5.7